**Reaction enthalpies from bond strengths (calculated, isolated molecules, 298.15 K, bond dissociation enthalpies in kcal/mol, from a machine-learned potential, ±0.5 kcal/mol)**

NC1CC(CO)CCC1=O + O → O=C1CCC(CO)CC1O + N; broken C-N in NC1CC(CO)CCC1=O 79.2, O-H in O 118.6; formed C-O in O=C1CCC(CO)CC1O 90.1, N-H in N 107.2; ΔH 197.8 - 197.3 = 0.5 kcal/mol

N#CCN=CCC1CC1 + N → N#CCN + N=CCC1CC1; broken C-N in N#CCN=CCC1CC1 65.0, N-H in N 107.2; formed C-N in N#CCN 77.8, N-H in N=CCC1CC1 89.5; ΔH 172.2 - 167.3 = 4.9 kcal/mol